**Vibrations (computed, isolated molecules, harmonic)**

**C=CN1C(=O)CC(=O)NC1=O, C6H6N2O3**

Vibrational wavenumbers, cm⁻¹: 37, 52, 80, 124, 223, 278, 384, 402, 431, 468, 493, 517, 611, 628, 688, 690, 713, 755, 772, 934, 949, 960, 1005, 1023, 1126, 1167, 1222, 1278, 1314, 1361, 1388, 1426, 1434, 1445, 1463, 1686, 1764, 1800, 1818, 3068, 3139, 3183, 3251, 3313, 3604
Zero-point energy: 325.8 kJ/mol
Entropy at 298.15 K (vibrations below 60 cm^-1 counted as 60): 411.1 J/(mol K)
Rotational constants (GHz): 1.940, 0.969, 0.650

**COC(=O)N1C(=O)CC(=O)NC1=O, C6H6N2O5**

Vibrational wavenumbers, cm⁻¹: 29, 43, 73, 104, 107, 141, 155, 227, 270, 305, 387, 422, 456, 501, 542, 591, 618, 632, 651, 684, 759, 762, 843, 936, 957, 992, 1090, 1154, 1188, 1218, 1225, 1270, 1296, 1311, 1376, 1423, 1444, 1453, 1480, 1499, 1506, 1778, 1799, 1818, 1860, 3074, 3075, 3137, 3164, 3197, 3605
Zero-point energy: 350.7 kJ/mol
Entropy at 298.15 K (vibrations below 60 cm^-1 counted as 60): 459.5 J/(mol K)
Rotational constants (GHz): 1.615, 0.577, 0.473

**NC(=O)N1C(=O)CC(=O)NC1=O, C5H5N3O4**

Vibrational wavenumbers, cm⁻¹: 41, 68, 115, 132, 164, 238, 340, 397, 419, 430, 484, 535, 545, 566, 584, 604, 642, 674, 688, 728, 753, 778, 940, 968, 1048, 1107, 1160, 1190, 1237, 1302, 1340, 1351, 1430, 1435, 1446, 1624, 1762, 1804, 1821, 1861, 3053, 3164, 3555, 3604, 3699
Zero-point energy: 310.0 kJ/mol
Entropy at 298.15 K (vibrations below 60 cm^-1 counted as 60): 420.4 J/(mol K)
Rotational constants (GHz): 1.680, 0.801, 0.572